Conformers, calculated (gas phase, atoms numbered as in the SMILES, hydrogens last, from a machine-learned potential, ±0.4 kJ/mol)

**COC(CN(C)C)(OC)OC(F)(F)F**

| conformer | shape | energy above the lowest (kJ/mol) |
| --- | --- | --- |
| 1 | C1-O2-C3-C4 -52°; O2-C3-C4-N5 -41°; C3-C4-N5-C6 171°; O2-C3-O8-C9 -48°; O2-C3-O10-C11 -174° | 0.00 |
| 2 | C1-O2-C3-C4 -179°; O2-C3-C4-N5 87°; C3-C4-N5-C6 168°; O2-C3-O8-C9 65°; O2-C3-O10-C11 167° | 6.10 |
| 3 | C1-O2-C3-C4 54°; O2-C3-C4-N5 38°; C3-C4-N5-C6 79°; O2-C3-O8-C9 -57°; O2-C3-O10-C11 11° | 7.87 |
| 4 | C1-O2-C3-C4 -179°; O2-C3-C4-N5 67°; C3-C4-N5-C6 -62°; O2-C3-O8-C9 65°; O2-C3-O10-C11 155° | 8.65 |

**C=C(C(C)=O)C(=O)[C@@]1(C[C@H](O)CO)CNCS1**

| conformer | shape | energy above the lowest (kJ/mol) |
| --- | --- | --- |
| 1 | C1-C2-C3-C4 18°; C1-C2-C6-O7 62°; C2-C6-C8-C9 127°; C6-C8-C9-C10 -50°; C8-C9-C10-O11 -45°; hydrogen bond O13-H···O11 2.28 Å; hydrogen bond N15-H···O5 2.05 Å | 0.00 |
| 2 | C1-C2-C3-C4 -149°; C1-C2-C6-O7 98°; C2-C6-C8-C9 -166°; C6-C8-C9-C10 77°; C8-C9-C10-O11 -52°; hydrogen bond O11-H···O7 2.05 Å; hydrogen bond O13-H···O11 2.29 Å | 6.78 |
| 3 | C1-C2-C3-C4 116°; C1-C2-C6-O7 -41°; C2-C6-C8-C9 171°; C6-C8-C9-C10 -55°; C8-C9-C10-O11 -40° | 11.07 |
| 4 | C1-C2-C3-C4 -16°; C1-C2-C6-O7 -63°; C2-C6-C8-C9 136°; C6-C8-C9-C10 -57°; C8-C9-C10-O11 -61°; hydrogen bond O11-H···O5 1.88 Å; hydrogen bond O13-H···O11 2.23 Å | 11.10 |
| 5 | C1-C2-C3-C4 165°; C1-C2-C6-O7 129°; C2-C6-C8-C9 -163°; C6-C8-C9-C10 70°; C8-C9-C10-O11 -15°; hydrogen bond O11-H···O13 2.07 Å; hydrogen bond O13-H···O7 2.06 Å | 15.13 |